**Reaction enthalpies from bond strengths (computed, isolated molecules, 298.15 K, bond dissociation enthalpies in kcal/mol, from a machine-learned potential, ±0.5 kcal/mol)**

C=Cc1ccc[nH]1 + chloromethane, CCl -> methane, C + C=Cc1ccc(Cl)[nH]1: ΔH -3.2 kcal/mol
  broken: H-C in C=Cc1ccc[nH]1 119.6, C-Cl in chloromethane, CCl 83.6
  formed: H-C in methane, C 104.7, C-Cl in C=Cc1ccc(Cl)[nH]1 101.7

CC(=O)c1ccc[nH]1 + hydrogen, [H][H] -> O=Cc1ccc[nH]1 + methane, C: ΔH -5.5 kcal/mol
  broken: C-C in CC(=O)c1ccc[nH]1 87.3, H-H in hydrogen, [H][H] 104.1
  formed: C-H in O=Cc1ccc[nH]1 92.2, C-H in methane, C 104.7